Vibrations, calculated (isolated molecules, harmonic):

**COC/C=C\C=C\c1ccc(C(F)(F)F)cc1, C13H13F3O**

Harmonic vibrations (cm^-1): 8, 15, 20, 46, 59, 110, 126, 138, 164, 201, 231, 236, 264, 315, 363, 392, 401, 412, 430, 456, 503, 548, 584, 604, 611, 647, 661, 742, 771, 777, 844, 848, 860, 889, 942, 967, 979, 989, 990, 1017, 1029, 1034, 1092, 1128, 1137, 1167, 1176, 1185, 1205, 1207, 1219, 1237, 1264, 1294, 1316, 1336, 1340, 1352, 1359, 1383, 1437, 1456, 1478, 1497, 1503, 1518, 1557, 1618, 1655, 1663, 1692, 2995, 3021, 3060, 3092, 3144, 3144, 3146, 3170, 3182, 3183, 3196, 3211, 3213
Zero-point energy: 6.351 eV
Entropy at 298.15 K (vibrations below 60 cm^-1 counted as 60): 547.5 J/(mol K)
Rotational constants (GHz): 1.208, 0.139, 0.131

**CC(C)(C)COC(=O)[C@@H](O)C#N, C8H13NO3**

Harmonic vibrations (cm^-1): 20, 44, 63, 87, 129, 180, 220, 228, 246, 260, 267, 278, 327, 336, 381, 402, 410, 440, 451, 524, 594, 663, 757, 823, 920, 938, 952, 958, 959, 967, 986, 1018, 1065, 1084, 1146, 1241, 1247, 1261, 1307, 1328, 1331, 1352, 1404, 1407, 1409, 1438, 1455, 1487, 1492, 1495, 1502, 1515, 1518, 1530, 1801, 2294, 3029, 3032, 3036, 3057, 3069, 3104, 3106, 3108, 3114, 3115, 3122, 3125, 3724
Zero-point energy: 5.621 eV
Entropy at 298.15 K (vibrations below 60 cm^-1 counted as 60): 483.6 J/(mol K)
Rotational constants (GHz): 1.670, 0.494, 0.433

**CC(C)(C)[C@@H]1C[C@@H](/N=C/[C@@]2(Br)CCCS2)[C@@H]2CNC[C@H]21, C16H27BrN2S**

Harmonic vibrations (cm^-1): 12, 21, 31, 62, 64, 81, 95, 116, 132, 136, 172, 194, 215, 226, 245, 254, 264, 278, 295, 309, 322, 334, 348, 357, 382, 408, 466, 487, 515, 518, 528, 538, 561, 612, 622, 655, 697, 736, 760, 785, 859, 868, 877, 892, 928, 929, 946, 948, 952, 958, 962, 977, 1005, 1011, 1013, 1037, 1047, 1048, 1051, 1058, 1085, 1096, 1111, 1140, 1143, 1160, 1169, 1181, 1184, 1192, 1213, 1225, 1249, 1257, 1259, 1268, 1290, 1297, 1299, 1304, 1313, 1320, 1335, 1344, 1350, 1363, 1364, 1368, 1390, 1400, 1404, 1415, 1429, 1437, 1446, 1477, 1484, 1490, 1490, 1492, 1497, 1505, 1514, 1515, 1519, 1525, 1530, 1707, 2960, 2989, 2993, 3004, 3017, 3023, 3025, 3027, 3033, 3036, 3058, 3062, 3064, 3070, 3085, 3085, 3095, 3098, 3103, 3106, 3108, 3111, 3112, 3114, 3132, 3135, 3577
Zero-point energy: 11.218 eV
Entropy at 298.15 K (vibrations below 60 cm^-1 counted as 60): 637.5 J/(mol K)
Rotational constants (GHz): 0.436, 0.113, 0.097